**Tautomers (computed, isolated molecules, 298.15 K, from a machine-learned potential, ±0.3 kcal/mol)**

| tautomer A | tautomer B | ΔH (A to B) (kcal/mol) | ΔG (A to B) (kcal/mol) |
| --- | --- | --- | --- |
| C=C(C)CC(N)=O | C=C(C)C=C(N)O | 19.7 | 20.3 |
| C=C(C)CC(N)=O | C=C(C)CC(=N)O | 11.4 | 11.9 |